Conformers (calculated, gas phase, atoms numbered as in the SMILES, hydrogens last, ±0.1 kcal/mol)

C[C@H](C[N+](=O)[O-])CC(F)(F)F

conformer	shape	ΔE (kcal/mol)
1	C1-C2-C3-N4 55°; C2-C3-N4-O5 -117°; C1-C2-C7-C8 -173°; C2-C7-C8-F9 -71°	0.00
2	C1-C2-C3-N4 -52°; C2-C3-N4-O5 -74°; C1-C2-C7-C8 -161°; C2-C7-C8-F9 56°	0.10
3	C1-C2-C3-N4 176°; C2-C3-N4-O5 -64°; C1-C2-C7-C8 -64°; C2-C7-C8-F9 72°	0.23
4	C1-C2-C3-N4 60°; C2-C3-N4-O5 -119°; C1-C2-C7-C8 -63°; C2-C7-C8-F9 -168°	0.57
5	C1-C2-C3-N4 65°; C2-C3-N4-O5 -120°; C1-C2-C7-C8 67°; C2-C7-C8-F9 -60°	1.08

C[C@H](C[N+](=O)[O-])CS(C)(=O)=O

conformer	shape	ΔE (kcal/mol)
1	C1-C2-C3-N4 -51°; C2-C3-N4-O5 -72°; C1-C2-C7-S8 -156°; C2-C7-S8-C9 -177°	0.00
2	C1-C2-C3-N4 -57°; C2-C3-N4-O5 -78°; C1-C2-C7-S8 -168°; C2-C7-S8-C9 -106°	0.50
3	C1-C2-C3-N4 -60°; C2-C3-N4-O5 -74°; C1-C2-C7-S8 -81°; C2-C7-S8-C9 -175°	1.00
4	C1-C2-C3-N4 56°; C2-C3-N4-O5 -122°; C1-C2-C7-S8 -167°; C2-C7-S8-C9 174°	1.07

CC(C[N+](=O)[O-])C[N+](=O)[O-]

conformer	shape	ΔE (kcal/mol)
1	C1-C2-C3-N4 -176°; C2-C3-N4-O5 81°; C1-C2-C7-N8 60°; C2-C7-N8-O9 57°	0.00
2	C1-C2-C3-N4 45°; C2-C3-N4-O5 -112°; C1-C2-C7-N8 165°; C2-C7-N8-O9 -84°	0.16
3	C1-C2-C3-N4 -60°; C2-C3-N4-O5 -61°; C1-C2-C7-N8 60°; C2-C7-N8-O9 -117°	0.50

CCC[C@H](C)CC(C)=O

conformer	shape	ΔE (kcal/mol)
1	C1-C2-C3-C4 -175°; C2-C3-C4-C5 -62°; C3-C4-C6-C7 -167°; C4-C6-C7-C8 -169°	0.00
2	C1-C2-C3-C4 -59°; C2-C3-C4-C5 -58°; C3-C4-C6-C7 -167°; C4-C6-C7-C8 -169°	0.24

CCC[C@H](C)CC(C)C

conformer	shape	ΔE (kcal/mol)
1	C1-C2-C3-C4 173°; C2-C3-C4-C5 -172°; C3-C4-C6-C7 179°; C4-C6-C7-C8 59°	0.00
2	C1-C2-C3-C4 57°; C2-C3-C4-C5 -178°; C3-C4-C6-C7 178°; C4-C6-C7-C8 58°	0.17
3	C1-C2-C3-C4 -58°; C2-C3-C4-C5 -59°; C3-C4-C6-C7 -177°; C4-C6-C7-C8 57°	0.26
4	C1-C2-C3-C4 179°; C2-C3-C4-C5 -143°; C3-C4-C6-C7 -60°; C4-C6-C7-C8 174°	1.56
5	C1-C2-C3-C4 173°; C2-C3-C4-C5 -173°; C3-C4-C6-C7 -179°; C4-C6-C7-C8 142°	2.18